Bond strengths, computed (gas phase, 298.15 K, ±0.6 kcal/mol):

CC(C)c1[nH]c2cc(O)c(C(C)C3CCCC3)cc2c1C(F)(F)F

bond: radicals formed; bond dissociation enthalpy (kcal/mol)
C-C: C[CH]c1cc2c(C(F)(F)F)c(C(C)C)[nH]c2cc1O + [CH]1CCCC1; 72.5
C-C: [CH3] (methyl radical) + C[CH]c1[nH]c2cc(O)c(C(C)C3CCCC3)cc2c1C(F)(F)F; 74.2
C-C: CC(C)c1[nH]c2cc(O)c([CH]C3CCCC3)cc2c1C(F)(F)F + [CH3] (methyl radical); 76.5
O-H: CC(C)c1[nH]c2cc([O])c(C(C)C3CCCC3)cc2c1C(F)(F)F + [H] (hydrogen atom); 81.1
C-H: C[C](C)c1[nH]c2cc(O)c(C(C)C3CCCC3)cc2c1C(F)(F)F + [H] (hydrogen atom); 85.7
N-H: CC(C)C1=C(C(F)(F)F)c2cc(C(C)C3CCCC3)c(O)cc2[N]1 + [H] (hydrogen atom); 89.0
C-H: CC(C)c1[nH]c2cc(O)c(C(C)[C]3CCCC3)cc2c1C(F)(F)F + [H] (hydrogen atom); 92.1
C-H: C[C](c1cc2c(C(F)(F)F)c(C(C)C)[nH]c2cc1O)C1CCCC1 + [H] (hydrogen atom); 93.2
C-H: CC(C)c1[nH]c2cc(O)c(C(C)C3C[CH]CC3)cc2c1C(F)(F)F + [H] (hydrogen atom); 96.0
C-H: CC(C)c1[nH]c2cc(O)c(C(C)C3[CH]CCC3)cc2c1C(F)(F)F + [H] (hydrogen atom); 96.7
C-H: [CH2]C(c1cc2c(C(F)(F)F)c(C(C)C)[nH]c2cc1O)C1CCCC1 + [H] (hydrogen atom); 99.3
C-H: [CH2]C(C)c1[nH]c2cc(O)c(C(C)C3CCCC3)cc2c1C(F)(F)F + [H] (hydrogen atom); 101.2
C-C: CC(C)c1[nH]c2cc(O)[c]cc2c1C(F)(F)F + C[CH]C1CCCC1; 101.2
C-O: CC(C)c1[nH]c2c[c]c(C(C)C3CCCC3)cc2c1C(F)(F)F + [OH] (hydroxyl radical); 109.3
C-C: C[CH]C (isopropyl radical) + CC(c1cc2c(C(F)(F)F)[c][nH]c2cc1O)C1CCCC1; 109.9
C-H: CC(C)c1[nH]c2cc(O)c(C(C)C3CCCC3)[c]c2c1C(F)(F)F + [H] (hydrogen atom); 113.0
C-H: CC(C)c1[nH]c2[c]c(O)c(C(C)C3CCCC3)cc2c1C(F)(F)F + [H] (hydrogen atom); 114.2
C-C: CC(C)c1[c]c2cc(C(C)C3CCCC3)c(O)cc2[nH]1 + F[C](F)F; 119.1
C-F: CC(C)c1[nH]c2cc(O)c(C(C)C3CCCC3)cc2c1[C](F)F + [F] (fluorine atom); 121.3

CC(=O)NCCC(O)CS

C-S: [CH2]C(O)CCNC(C)=O + [SH] (sulfanyl radical); 74.6
C-C: CC(=O)NCC[CH]O + [CH2]S; 79.9
C-C: [CH2]NC(C)=O + [CH2]C(O)CS; 86.0
S-H: CC(=O)NCCC(O)C[S] + [H] (hydrogen atom); 87.4
C-C: [CH3] (methyl radical) + O=[C]NCCC(O)CS; 88.2
C-C: [CH2]CNC(C)=O + O[CH]CS; 88.4
C-H: CC(=O)NCC[C](O)CS + [H] (hydrogen atom); 93.2
C-H: CC(=O)N[CH]CC(O)CS + [H] (hydrogen atom); 94.4
C-H: CC(=O)NCCC(O)[CH]S + [H] (hydrogen atom); 94.8
C-O: CC(=O)NCC[CH]CS + [OH] (hydroxyl radical); 96.8
C-N: C[C]=O (acetyl radical) + [NH]CCC(O)CS; 96.8
C-H: [CH2]C(=O)NCCC(O)CS + [H] (hydrogen atom); 97.0
C-N: CC([NH])=O + [CH2]CC(O)CS; 97.3
C-H: CC(=O)NC[CH]C(O)CS + [H] (hydrogen atom); 99.2
N-H: CC(=O)[N]CCC(O)CS + [H] (hydrogen atom); 108.1
O-H: CC(=O)NCCC([O])CS + [H] (hydrogen atom); 108.9

C#Cc1cc(CO)cc(C(C)=O)c1

C-O: C#Cc1cc([CH2])cc(C(C)=O)c1 + [OH] (hydroxyl radical); 81.8
C-H: C#Cc1cc([CH]O)cc(C(C)=O)c1 + [H] (hydrogen atom); 83.0
C-C: C#Cc1cc([C]=O)cc(CO)c1 + [CH3] (methyl radical); 85.5
C-H: C#Cc1cc(CO)cc(C([CH2])=O)c1 + [H] (hydrogen atom); 96.8
C-C: C#Cc1c[c]cc(CO)c1 + C[C]=O (acetyl radical); 97.8
C-C: C#Cc1c[c]cc(C(C)=O)c1 + [CH2]O; 99.4
O-H: C#Cc1cc(C[O])cc(C(C)=O)c1 + [H] (hydrogen atom); 105.2
C-H: C#Cc1cc(CO)[c]c(C(C)=O)c1 + [H] (hydrogen atom); 113.1
C-H: C#Cc1[c]c(C(C)=O)cc(CO)c1 + [H] (hydrogen atom); 113.3
C-H: C#Cc1[c]c(CO)cc(C(C)=O)c1 + [H] (hydrogen atom); 114.3
C-H: [C]#Cc1cc(CO)cc(C(C)=O)c1 + [H] (hydrogen atom); 131.3
C-C: [C]#C + CC(=O)c1c[c]cc(CO)c1; 139.5

NCNS(=O)(=O)c1cccc(O)c1

N-S: [NH]CN + O=[S](=O)c1cccc(O)c1; 73.2
C-S: NCN[S](=O)=O + Oc1c[c]ccc1; 83.5
C-N: [NH2] (amino radical) + [CH2]NS(=O)(=O)c1cccc(O)c1; 83.6
C-N: [CH2]N + [NH]S(=O)(=O)c1cccc(O)c1; 87.1
O-H: NCNS(=O)(=O)c1cccc([O])c1 + [H] (hydrogen atom); 89.9
C-H: N[CH]NS(=O)(=O)c1cccc(O)c1 + [H] (hydrogen atom); 91.1
N-H: NC[N]S(=O)(=O)c1cccc(O)c1 + [H] (hydrogen atom); 100.7
N-H: [NH]CNS(=O)(=O)c1cccc(O)c1 + [H] (hydrogen atom); 101.6
C-O: NCNS(=O)(=O)c1c[c]ccc1 + [OH] (hydroxyl radical); 112.0
C-H: NCNS(=O)(=O)c1c[c]cc(O)c1 + [H] (hydrogen atom); 113.2
C-H: NCNS(=O)(=O)c1cc[c]c(O)c1 + [H] (hydrogen atom); 114.1
C-H: NCNS(=O)(=O)c1[c]c(O)ccc1 + [H] (hydrogen atom); 115.1
C-H: NCNS(=O)(=O)c1[c]ccc(O)c1 + [H] (hydrogen atom); 115.2